Calculated positions (bohr), relaxed molecules. Atoms in the order of the SMILES, hydrogens last

**C=C/C(C)=C/[C@H]1CO1**

atom x y z
C1 -2.203 0.648 5.382
C2 -2.098 1.144 2.904
C3 -0.207 0.142 1.156
C4 1.791 -1.562 2.220
C5 -0.378 0.796 -1.297
C6 1.306 0.005 -3.359
C7 0.358 -0.143 -5.960
O8 1.879 1.939 -5.188
H9 -0.851 -0.574 6.301
H10 -3.664 1.467 6.549
H11 -3.507 2.382 2.078
H12 3.149 -2.164 0.806
H13 2.817 -0.604 3.729
H14 0.934 -3.247 3.041
H15 -1.888 2.056 -1.871
H16 2.918 -1.161 -2.892
H17 1.248 -1.430 -7.278
H18 -1.604 0.309 -6.323

Bonds of each atom but hydrogen, with their lengths:
C1: C2 2.529, H9 2.041, H10 2.041
C2: C1 2.529, C3 2.763, H11 2.049
C3: C2 2.763, C4 2.833, C5 2.544
C4: C3 2.833, H12 2.051, H13 2.061, H14 2.061
C5: C3 2.544, C6 2.777, H15 2.049
C6: C5 2.777, C7 2.772, O8 2.723, H16 2.044
C7: C6 2.772, O8 2.691, H17 2.046, H18 2.046
O8: C6 2.723, C7 2.691

C3=C5 E: C2 and C6 on opposite sides

**CC/C=C/C=C/C=C/Oc1ccccc1**

atom x y z
C1 6.435 -9.126 6.057
C2 6.007 -6.310 6.541
C3 3.544 -5.415 5.488
C4 3.305 -3.678 3.659
C5 0.908 -2.853 2.633
C6 0.690 -1.138 0.765
C7 -1.691 -0.295 -0.268
C8 -1.818 1.401 -2.138
O9 -4.080 2.038 -3.206
C10 -4.267 4.388 -4.288
C11 -2.846 6.445 -3.483
C12 -3.193 8.774 -4.656
C13 -4.947 9.055 -6.586
C14 -6.376 6.981 -7.352
C15 -6.041 4.645 -6.212
H16 8.207 -9.759 6.893
H17 6.498 -9.512 4.036
H18 4.912 -10.250 6.868
H19 7.543 -5.212 5.716
H20 6.049 -5.969 8.576
H21 1.842 -6.277 6.252
H22 4.997 -2.815 2.876
H23 -0.789 -3.685 3.429
H24 2.397 -0.318 -0.026
H25 -3.429 -1.070 0.484
H26 -0.162 2.262 -2.982
H27 -1.525 6.247 -1.941
H28 -2.092 10.378 -4.031
H29 -5.210 10.871 -7.482
H30 -7.752 7.181 -8.845
H31 -7.123 3.010 -6.781

Bonds of each atom but hydrogen, with their lengths:
C1: C2 2.889, H16 2.059, H17 2.058, H18 2.059
C2: C1 2.889, C3 2.824, H19 2.060, H20 2.064
C3: C2 2.824, C4 2.534, H21 2.055
C4: C3 2.534, C5 2.735, H22 2.054
C5: C4 2.735, C6 2.545, H23 2.051
C6: C5 2.545, C7 2.729, H24 2.052
C7: C6 2.729, C8 2.528, H25 2.046
C8: C7 2.528, O9 2.581, H26 2.048
O9: C8 2.581, C10 2.594
C10: O9 2.594, C11 2.627, C15 2.630
C11: C10 2.627, C12 2.631, H27 2.040
C12: C11 2.631, C13 2.623, H28 2.043
C13: C12 2.623, C14 2.633, H29 2.042
C14: C13 2.633, C15 2.621, H30 2.040
C15: C10 2.630, C14 2.621, H31 2.041

C3=C4 E: C2 and C5 on opposite sides
C5=C6 E: C4 and C7 on opposite sides
C7=C8 E: C6 and O9 on opposite sides

**C=CCNC(=S)NC=C**

atom x y z
C1 -3.139 -3.641 0.169
C2 -2.179 -2.418 2.148
C3 0.599 -2.319 2.725
N4 1.519 0.219 3.226
C5 1.970 2.027 1.459
S6 3.656 4.581 2.172
N7 0.938 1.549 -0.845
C8 1.135 3.151 -2.925
C9 -0.048 2.713 -5.107
H10 -1.929 -4.631 -1.151
H11 -5.151 -3.703 -0.172
H12 -3.405 -1.421 3.451
H13 1.665 -3.196 1.186
H14 0.978 -3.412 4.429
H15 2.415 0.553 4.865
H16 -0.289 0.098 -0.993
H17 2.336 4.767 -2.599
H18 0.174 4.013 -6.656
H19 -1.244 1.079 -5.384

Bonds of each atom but hydrogen, with their lengths:
C1: C2 2.517, H10 2.046, H11 2.042
C2: C1 2.517, C3 2.839, H12 2.048
C3: C2 2.839, N4 2.746, H13 2.067, H14 2.060
N4: C3 2.746, C5 2.568, H15 1.898
C5: N4 2.568, S6 3.142, N7 2.569
S6: C5 3.142
N7: C5 2.569, C8 2.633, H16 1.906
C8: N7 2.633, C9 2.520, H17 2.040
C9: C8 2.520, H18 2.034, H19 2.044

**C#CCC[C@H](CN)CC=C**

atom x y z
C1 -5.339 2.330 4.534
C2 -4.756 0.463 3.364
C3 -4.024 -1.760 1.896
C4 -2.724 -1.073 -0.599
C5 -0.291 0.454 -0.298
C6 0.535 1.543 -2.838
N7 1.030 -0.458 -4.687
C8 1.819 -1.130 0.904
C9 4.091 0.411 1.580
C10 6.378 0.100 0.571
H11 -5.868 3.958 5.577
H12 -2.791 -2.945 3.046
H13 -5.709 -2.880 1.502
H14 -2.314 -2.823 -1.613
H15 -4.061 0.009 -1.746
H16 -0.699 2.060 0.941
H17 2.288 2.590 -2.576
H18 -0.901 2.894 -3.473
H19 1.998 0.247 -6.174
H20 -0.610 -1.145 -5.387
H21 2.356 -2.625 -0.410
H22 1.100 -2.024 2.619
H23 3.811 1.886 2.979
H24 6.714 -1.342 -0.840
H25 7.958 1.266 1.129

Bonds of each atom but hydrogen, with their lengths:
C1: C2 2.279, H11 2.005
C2: C1 2.279, C3 2.763
C3: C2 2.763, C4 2.896, H12 2.061, H13 2.061
C4: C3 2.896, C5 2.888, H14 2.064, H15 2.067
C5: C4 2.888, C6 2.884, C8 2.899, H16 2.069
C6: C5 2.884, N7 2.769, H17 2.059, H18 2.071
N7: C6 2.769, H19 1.909, H20 1.911
C8: C5 2.899, C9 2.827, H21 2.062, H22 2.063
C9: C8 2.827, C10 2.519, H23 2.052
C10: C9 2.519, H24 2.045, H25 2.041

C5 [C@H]: H16, C6, C8 anticlockwise seen from C4

**C=CC(=N)CC(=C)C**

atom x y z
C1 5.710 1.095 -0.396
C2 4.490 -1.028 0.220
C3 1.751 -1.239 0.647
N4 0.911 -3.406 1.310
C5 0.134 1.118 0.351
C6 -2.638 0.558 0.129
C7 -4.207 0.866 2.080
C8 -3.515 -0.401 -2.390
H9 4.740 2.874 -0.652
H10 7.734 1.095 -0.656
H11 5.513 -2.780 0.480
H12 -0.994 -3.320 1.593
H13 0.499 2.345 1.969
H14 0.763 2.140 -1.328
H15 -6.198 0.439 1.919
H16 -3.530 1.564 3.879
H17 -3.163 1.009 -3.854
H18 -2.477 -2.100 -2.929
H19 -5.523 -0.837 -2.371

Bonds of each atom but hydrogen, with their lengths:
C1: C2 2.525, H9 2.042, H10 2.041
C2: C1 2.525, C3 2.780, H11 2.045
C3: C2 2.780, N4 2.417, C5 2.874
N4: C3 2.417, H12 1.928
C5: C3 2.874, C6 2.837, H13 2.063, H14 2.064
C6: C5 2.837, C7 2.523, C8 2.834
C7: C6 2.523, H15 2.043, H16 2.045
C8: C6 2.834, H17 2.063, H18 2.063, H19 2.055

**C=CC/C=N/C(=O)CCN**

atom x y z
C1 1.422 -7.990 -1.330
C2 2.234 -5.775 -0.454
C3 1.288 -4.559 1.929
C4 -0.081 -2.153 1.349
N5 0.754 -0.014 2.051
C6 -0.742 2.116 1.446
O7 -2.936 2.281 2.066
C8 0.697 4.169 0.101
C9 -0.959 6.388 -0.630
N10 -2.837 5.594 -2.492
H11 2.155 -8.777 -3.065
H12 0.013 -9.077 -0.322
H13 3.647 -4.727 -1.503
H14 -0.016 -5.845 2.880
H15 2.845 -4.122 3.203
H16 -1.825 -2.307 0.253
H17 1.570 3.339 -1.574
H18 2.236 4.752 1.347
H19 -1.794 7.196 1.081
H20 0.227 7.834 -1.488
H21 -3.713 7.118 -3.234
H22 -4.180 4.556 -1.612

Bonds of each atom but hydrogen, with their lengths:
C1: C2 2.517, H11 2.041, H12 2.045
C2: C1 2.517, C3 2.838, H13 2.048
C3: C2 2.838, C4 2.828, H14 2.064, H15 2.059
C4: C3 2.828, N5 2.401, H16 2.066
N5: C4 2.401, C6 2.672
C6: N5 2.672, O7 2.286, C8 2.845
O7: C6 2.286
C8: C6 2.845, C9 2.864, H17 2.063, H18 2.064
C9: C8 2.864, N10 2.761, H19 2.068, H20 2.058
N10: C9 2.761, H21 1.908, H22 1.912

C4=N5 E: C3 and C6 on opposite sides